Calculated effects of one substituent (gas phase, 298.15 K, ±0.5 kcal/mol)

**Bond dissociation enthalpy**

substituent: molecule, product, bond dissociation enthalpy (kcal/mol)
H: FCCc1ccccc1, F[CH]Cc1ccccc1 + [H], 99.9
methoxy: COc1cccc(CCF)c1, COc1cccc(C[CH]F)c1 + [H], 99.9
methyl: Cc1cccc(CCF)c1, Cc1cccc(C[CH]F)c1 + [H], 99.9
formyl: O=Cc1cccc(CCF)c1, O=Cc1cccc(C[CH]F)c1 + [H], 99.9
benzyl: FCCc1cccc(Cc2ccccc2)c1, F[CH]Cc1cccc(Cc2ccccc2)c1 + [H], 99.9
ethynyl: C#Cc1cccc(CCF)c1, C#Cc1cccc(C[CH]F)c1 + [H], 100.0
bromo: FCCc1cccc(Br)c1, F[CH]Cc1cccc(Br)c1 + [H], 100.0
chloro: FCCc1cccc(Cl)c1, F[CH]Cc1cccc(Cl)c1 + [H], 100.0

**Deprotonation enthalpy**

substituent: molecule, product, deprotonation enthalpy (kcal/mol)
nitro: CC(Cc1ccccc1)[N+](=O)[O-], C[C-](Cc1ccccc1)[N+](=O)[O-], 352.5
azidocarbonyl: CC(Cc1ccccc1)C(=O)N=[N+]=[N-], C[C-](Cc1ccccc1)C(=O)N=[N+]=[N-], 352.7
formyl: CC(C=O)Cc1ccccc1, C[C-](C=O)Cc1ccccc1, 358.4
acetyl: CC(=O)C(C)Cc1ccccc1, CC(=O)[C-](C)Cc1ccccc1, 363.7
carboxy: CC(Cc1ccccc1)C(=O)O, C[C-](Cc1ccccc1)C(=O)O, 364.3
methylsulfonyl: CC(Cc1ccccc1)S(C)(=O)=O, C[C-](Cc1ccccc1)S(C)(=O)=O, 366.5
methoxycarbonyl: COC(=O)C(C)Cc1ccccc1, COC(=O)[C-](C)Cc1ccccc1, 367.9
cyano: CC(C#N)Cc1ccccc1, C[C-](C#N)Cc1ccccc1, 371.5

**Proton affinity**

substituent: molecule, product, proton affinity (kcal/mol)
chloro: FC(F)(F)c1ccc(COCCl)cc1, FC(F)(F)c1ccc(C[OH+]CCl)cc1, 183.4
cyanomethyl: N#CCCOCc1ccc(C(F)(F)F)cc1, N#CCC[OH+]Cc1ccc(C(F)(F)F)cc1, 188.4
ethynyl: C#CCOCc1ccc(C(F)(F)F)cc1, C#CC[OH+]Cc1ccc(C(F)(F)F)cc1, 191.5
H: COCc1ccc(C(F)(F)F)cc1, C[OH+]Cc1ccc(C(F)(F)F)cc1, 191.9
cyclobutyl: FC(F)(F)c1ccc(COCC2CCC2)cc1, FC(F)(F)c1ccc(C[OH+]CC2CCC2)cc1, 198.3
2-oxopropyl: CC(=O)CCOCc1ccc(C(F)(F)F)cc1, CC(=O)CC[OH+]Cc1ccc(C(F)(F)F)cc1, 210.0